## Calculated effects of one substituent (isolated molecules, 298.15 K, from a machine-learned potential, ±0.5 kcal/mol)

### Bond dissociation enthalpy

{"substituent": "aminomethyl", "molecule": "COCCCCCN", "product": "COCC[CH]CCN + [H]", "bond_dissociation_enthalpy_kcal_per_mol": 97.5}
{"substituent": "tert-butyl", "molecule": "COCCCCC(C)(C)C", "product": "COCC[CH]CC(C)(C)C + [H]", "bond_dissociation_enthalpy_kcal_per_mol": 98.3}
{"substituent": "chloro", "molecule": "COCCCCCl", "product": "COCC[CH]CCl + [H]", "bond_dissociation_enthalpy_kcal_per_mol": 98.3}
{"substituent": "dimethylamino", "molecule": "COCCCCN(C)C", "product": "COCC[CH]CN(C)C + [H]", "bond_dissociation_enthalpy_kcal_per_mol": 98.9}
{"substituent": "isopropenyl", "molecule": "C=C(C)CCCCOC", "product": "C=C(C)C[CH]CCOC + [H]", "bond_dissociation_enthalpy_kcal_per_mol": 99.1}
{"substituent": "4-aminophenyl", "molecule": "COCCCCc1ccc(N)cc1", "product": "COCC[CH]Cc1ccc(N)cc1 + [H]", "bond_dissociation_enthalpy_kcal_per_mol": 99.1}
{"substituent": "cyano", "molecule": "COCCCCC#N", "product": "COCC[CH]CC#N + [H]", "bond_dissociation_enthalpy_kcal_per_mol": 99.9}
{"substituent": "acetoxy", "molecule": "COCCCCOC(C)=O", "product": "COCC[CH]COC(C)=O + [H]", "bond_dissociation_enthalpy_kcal_per_mol": 100.0}

### Deprotonation enthalpy

{"substituent": "nitro", "molecule": "COC(=O)CC#CC[N+](=O)[O-]", "product": "COC(=O)[CH-]C#CC[N+](=O)[O-]", "deprotonation_enthalpy_kcal_per_mol": 342.5}
{"substituent": "carbamoyl", "molecule": "COC(=O)CC#CCC(N)=O", "product": "COC(=O)[CH-]C#CCC(N)=O", "deprotonation_enthalpy_kcal_per_mol": 344.5}
{"substituent": "trifluoromethyl", "molecule": "COC(=O)CC#CCC(F)(F)F", "product": "COC(=O)[CH-]C#CCC(F)(F)F", "deprotonation_enthalpy_kcal_per_mol": 348.3}
{"substituent": "acetyl", "molecule": "COC(=O)CC#CCC(C)=O", "product": "COC(=O)[CH-]C#CCC(C)=O", "deprotonation_enthalpy_kcal_per_mol": 348.8}
{"substituent": "methylthio", "molecule": "COC(=O)CC#CCSC", "product": "COC(=O)[CH-]C#CCSC", "deprotonation_enthalpy_kcal_per_mol": 350.2}
{"substituent": "methoxycarbonyl", "molecule": "COC(=O)CC#CCC(=O)OC", "product": "COC(=O)[CH-]C#CCC(=O)OC", "deprotonation_enthalpy_kcal_per_mol": 351.1}
{"substituent": "dimethylamino", "molecule": "COC(=O)CC#CCN(C)C", "product": "COC(=O)[CH-]C#CCN(C)C", "deprotonation_enthalpy_kcal_per_mol": 351.5}
{"substituent": "vinyl", "molecule": "C=CCC#CCC(=O)OC", "product": "C=CCC#C[CH-]C(=O)OC", "deprotonation_enthalpy_kcal_per_mol": 354.3}